# Geometry (computed, isolated molecules, Å, at the energy minimum)

## COC/C=C/OCBr, C5H9BrO2

17
COC/C=C/OCBr
H 0.09 2.82 -0.55
H 1.00 0.95 0.00
C -1.08 0.69 0.31
H 1.26 -0.30 2.23
H 1.34 -3.16 -0.58
O -1.61 1.66 -0.49
C 0.63 -0.69 1.44
C -0.73 2.47 -1.17
H 0.33 -1.75 -0.99
H -0.26 -1.15 1.90
H -0.19 -2.88 0.28
H -1.31 3.29 -1.59
C 0.21 0.41 0.52
O 1.41 -1.67 0.79
H -1.87 0.13 0.79
Br 0.11 1.58 -2.71
C 0.67 -2.40 -0.18

Rotational constants (GHz): 2.163, 0.673, 0.557

## CN(C)C/C=C/CCc1ccccc1, C13H19N

33
CN(C)C/C=C/CCc1ccccc1
H -0.80 -0.10 -0.87
C 0.42 -1.72 0.71
H 1.87 1.73 -2.95
C 0.79 -0.88 1.68
H 2.61 -0.51 2.73
H -1.59 -1.94 1.39
H -2.16 -0.48 -1.93
C 2.14 -0.24 1.78
H -0.88 -3.40 0.70
C 2.00 1.52 -0.82
C -1.74 -0.64 -0.94
H -3.52 -2.48 -0.13
H -0.30 2.92 -2.88
H 1.13 -1.98 -0.07
H 0.06 -0.60 2.43
H -3.18 -2.61 -1.87
C 0.18 2.44 0.44
C -0.94 -2.32 0.58
H 2.77 -0.62 0.98
C 1.41 1.77 0.42
H -2.43 -0.22 -0.20
H -0.29 2.64 1.40
H 2.95 1.00 -0.86
C 1.40 1.93 -2.00
H -2.59 -3.85 -0.76
C 2.05 1.29 1.69
N -1.52 -2.06 -0.73
C 0.18 2.60 -1.96
C -0.43 2.85 -0.73
C -2.77 -2.79 -0.87
H 3.06 1.70 1.77
H -1.37 3.38 -0.69
H 1.49 1.67 2.55

Rotational constants (GHz): 0.887, 0.486, 0.363

## C#C[C@@H](C[Si](C)(C)C)C(=O)O, C8H14O2Si

25
C#C[C@@H](C[Si](C)(C)C)C(=O)O
H -1.42 -1.04 -2.27
H 2.78 -0.50 -1.47
H -0.46 -2.12 -1.25
C -1.97 0.27 2.32
O 0.30 -2.21 1.66
H 0.15 -1.62 -2.83
H -0.06 1.53 0.87
H 2.15 -1.20 0.01
C 0.04 -1.06 1.89
C -2.68 0.76 3.17
C 2.15 -0.30 -0.60
C -0.41 -1.29 -1.95
H -1.69 -1.05 0.73
C 0.54 1.61 -2.35
C -0.61 0.78 0.30
C -1.12 -0.30 1.28
H 2.62 0.50 -0.03
H -1.49 1.28 -0.11
H -3.30 1.18 3.92
H 1.14 1.35 -3.23
H 1.52 -0.84 3.00
O 0.80 -0.29 2.68
Si 0.43 0.18 -1.16
H -0.44 1.91 -2.70
H 1.01 2.48 -1.88

Rotational constants (GHz): 1.344, 0.636, 0.546

## CN1CC[C@@H](C(N)=O)CC1=O, C7H12N2O2

23
CN1CC[C@@H](C(N)=O)CC1=O
H 2.47 -2.10 -0.85
N -2.03 -0.18 1.34
H -1.29 2.33 -0.34
H -0.13 1.68 1.85
H -2.80 -0.80 1.54
C -2.03 0.42 0.13
N 1.19 -0.64 -0.10
H 0.58 1.60 -1.77
O -2.92 0.25 -0.69
H -0.40 -1.25 -1.30
C -0.20 0.88 -1.50
C 0.40 -0.50 -1.32
O 1.45 -0.22 2.11
H 0.96 2.17 0.58
H 2.51 -1.88 0.91
C -0.85 1.34 -0.20
H -0.94 0.85 -2.30
C 1.00 0.11 1.02
H 1.15 -2.73 0.15
H 1.05 -0.74 -2.17
C 0.24 1.41 0.86
H -1.28 -0.11 2.00
C 1.87 -1.91 0.04

Rotational constants (GHz): 1.709, 0.932, 0.817

## CC(=O)O[C@@H]1CCC=C1[SiH3], C7H12O2Si

22
CC(=O)O[C@@H]1CCC=C1[SiH3]
H 0.70 0.07 3.58
H -0.50 1.32 3.36
C -0.25 -1.06 -0.92
H -0.88 -2.82 1.10
H -1.73 1.11 -2.77
C -0.29 1.33 -1.12
O 0.14 0.22 1.06
C 0.38 0.18 -0.36
C -0.87 -0.76 -2.07
C -0.78 0.70 -2.43
H -1.36 -1.49 -2.71
H 1.47 0.18 -0.50
Si -0.11 -2.74 -0.16
H -1.14 1.66 -0.53
C 0.54 1.07 3.21
H 1.30 -3.04 0.15
H -0.63 -3.74 -1.11
H 1.17 1.78 3.74
C 0.87 1.13 1.74
H -0.06 0.84 -3.24
H 0.38 2.18 -1.26
O 1.66 1.87 1.23

Rotational constants (GHz): 1.549, 0.830, 0.584